Conformers, calculated (isolated molecules, atoms numbered as in the SMILES, hydrogens last, from a machine-learned potential, ±0.004 eV)

C=CO[C@@H](/C=C/Br)[C@H]1CO1:

{"conformer": "1", "shape": "C1-C2-O3-C4 -8°; C2-O3-C4-C5 83°; O3-C4-C5-C6 3°; O3-C4-C8-C9 97°", "energy_above_the_lowest_ev": 0.000}
{"conformer": "2", "shape": "C1-C2-O3-C4 -1°; C2-O3-C4-C5 78°; O3-C4-C5-C6 -130°; O3-C4-C8-C9 -158°", "energy_above_the_lowest_ev": 0.018}
{"conformer": "3", "shape": "C1-C2-O3-C4 0°; C2-O3-C4-C5 78°; O3-C4-C5-C6 140°; O3-C4-C8-C9 94°", "energy_above_the_lowest_ev": 0.029}
{"conformer": "4", "shape": "C1-C2-O3-C4 -1°; C2-O3-C4-C5 158°; O3-C4-C5-C6 -4°; O3-C4-C8-C9 111°", "energy_above_the_lowest_ev": 0.038}
{"conformer": "5", "shape": "C1-C2-O3-C4 2°; C2-O3-C4-C5 158°; O3-C4-C5-C6 -122°; O3-C4-C8-C9 -159°", "energy_above_the_lowest_ev": 0.049}

C=CO[C@@H](/C=C\Br)[C@@H]1CO1:

{"conformer": "1", "shape": "C1-C2-O3-C4 -1°; C2-O3-C4-C5 76°; O3-C4-C5-C6 -140°; O3-C4-C8-C9 152°", "energy_above_the_lowest_ev": 0.000}
{"conformer": "2", "shape": "C1-C2-O3-C4 6°; C2-O3-C4-C5 162°; O3-C4-C5-C6 -135°; O3-C4-C8-C9 172°", "energy_above_the_lowest_ev": 0.046}
{"conformer": "3", "shape": "C1-C2-O3-C4 -179°; C2-O3-C4-C5 169°; O3-C4-C5-C6 -142°; O3-C4-C8-C9 152°", "energy_above_the_lowest_ev": 0.062}
{"conformer": "4", "shape": "C1-C2-O3-C4 -177°; C2-O3-C4-C5 68°; O3-C4-C5-C6 -122°; O3-C4-C8-C9 13°", "energy_above_the_lowest_ev": 0.084}

C=CO[C@@H](/C=C\Br)[C@H]1CO1:

{"conformer": "1", "shape": "C1-C2-O3-C4 -2°; C2-O3-C4-C5 78°; O3-C4-C5-C6 -145°; O3-C4-C8-C9 -19°", "energy_above_the_lowest_ev": 0.000}
{"conformer": "2", "shape": "C1-C2-O3-C4 1°; C2-O3-C4-C5 75°; O3-C4-C5-C6 -138°; O3-C4-C8-C9 97°", "energy_above_the_lowest_ev": 0.004}
{"conformer": "3", "shape": "C1-C2-O3-C4 177°; C2-O3-C4-C5 157°; O3-C4-C5-C6 -154°; O3-C4-C8-C9 -20°", "energy_above_the_lowest_ev": 0.041}
{"conformer": "4", "shape": "C1-C2-O3-C4 12°; C2-O3-C4-C5 147°; O3-C4-C5-C6 -153°; O3-C4-C8-C9 -26°", "energy_above_the_lowest_ev": 0.059}
{"conformer": "5", "shape": "C1-C2-O3-C4 168°; C2-O3-C4-C5 -67°; O3-C4-C5-C6 -137°; O3-C4-C8-C9 -161°", "energy_above_the_lowest_ev": 0.068}

C=C(C)CCC#CC:

{"conformer": "1", "shape": "C1-C2-C4-C5 0°; C2-C4-C5-C6 -180°", "energy_above_the_lowest_ev": 0.000}
{"conformer": "2", "shape": "C1-C2-C4-C5 -124°; C2-C4-C5-C6 58°", "energy_above_the_lowest_ev": 0.007}
{"conformer": "3", "shape": "C1-C2-C4-C5 2°; C2-C4-C5-C6 69°", "energy_above_the_lowest_ev": 0.023}
{"conformer": "4", "shape": "C1-C2-C4-C5 114°; C2-C4-C5-C6 76°", "energy_above_the_lowest_ev": 0.039}